Relaxed molecules, calculated positions (Å). Atoms in the order of the SMILES, hydrogens last

CC(=O)CCC(=O)[C@H](O)C(C)=O

atom x y z
C1 -3.144 -1.055 -0.461
C2 -1.801 -0.603 0.037
O3 -1.380 0.515 -0.178
C4 -0.976 -1.616 0.801
C5 0.360 -1.035 1.218
C6 1.177 -0.658 0.007
O7 1.077 -1.233 -1.054
C8 2.147 0.511 0.167
O9 2.647 0.589 1.466
C10 1.419 1.812 -0.192
C11 0.945 2.004 -1.596
O12 1.309 2.649 0.677
H13 -3.709 -0.207 -0.834
H14 -2.994 -1.773 -1.269
H15 -3.700 -1.564 0.326
H16 -1.551 -1.946 1.668
H17 -0.843 -2.489 0.160
H18 0.938 -1.757 1.797
H19 0.231 -0.159 1.850
H20 2.947 0.361 -0.563
H21 2.362 1.455 1.794
H22 1.744 2.498 -2.152
H23 0.068 2.643 -1.595
H24 0.728 1.055 -2.076

Bonds of each atom but hydrogen, with their lengths:
C1: C2 1.502, H13 1.085, H14 1.091, H15 1.090
C2: C1 1.502, O3 1.214, C4 1.513
O3: C2 1.214
C4: C2 1.513, C5 1.515, H16 1.091, H17 1.091
C5: C4 1.515, C6 1.509, H18 1.091, H19 1.088
C6: C5 1.509, O7 1.211, C8 1.527
O7: C6 1.211
C8: C6 1.527, O9 1.394, C10 1.533, H20 1.093
O9: C8 1.394, H21 0.969
C10: C8 1.533, C11 1.494, O12 1.212
C11: C10 1.494, H22 1.092, H23 1.085, H24 1.085
O12: C10 1.212

Angles: C1–C2–O3 122°, C1–C2–C4 117°, O3–C2–C4 121°, C2–C4–C5 111°, C4–C5–C6 111°, C5–C6–O7 123°, C5–C6–C8 117°, O7–C6–C8 121°, C6–C8–O9 112°, C6–C8–C10 109°, O9–C8–C10 110°, C8–C10–C11 119°, C8–C10–O12 117°, C11–C10–O12 124°

C8 [C@H]: H20, O9, C10 anticlockwise seen from C6

FC(F)C1=C[C@H](S)C1

atom x y z
F1 -1.774 2.172 0.604
C2 -1.792 1.012 -0.107
F3 -2.679 0.189 0.515
C4 -0.446 0.401 -0.113
C5 0.397 0.054 -1.095
C6 1.469 -0.406 -0.136
S7 2.042 -2.110 -0.260
C8 0.471 -0.032 1.011
H9 -2.172 1.230 -1.104
H10 0.355 0.083 -2.174
H11 2.372 0.203 -0.144
H12 0.822 -2.664 -0.270
H13 0.129 -0.890 1.584
H14 0.805 0.756 1.685

Bonds of each atom but hydrogen, with their lengths:
F1: C2 1.361
C2: F1 1.361, F3 1.361, C4 1.478, H9 1.089
F3: C2 1.361
C4: C2 1.478, C5 1.340, C8 1.514
C5: C4 1.340, C6 1.510, H10 1.080
C6: C5 1.510, S7 1.802, C8 1.566, H11 1.089
S7: C6 1.802, H12 1.340
C8: C4 1.514, C6 1.566, H13 1.087, H14 1.089

Angles: F1–C2–F3 107°, F1–C2–C4 110°, F3–C2–C4 110°, C2–C4–C5 133°, C2–C4–C8 132°, C5–C4–C8 95°, C4–C5–C6 93°, C5–C6–S7 118°, C5–C6–C8 87°, S7–C6–C8 119°, C4–C8–C6 85°

C6 [C@H]: H11, S7, C8 anticlockwise seen from C5